Calculated tautomers (isolated molecules, 298.15 K, from a machine-learned potential, ±1.7 kJ/mol)

| tautomer A | tautomer B | ΔH (A to B) (kJ/mol) | ΔG (A to B) (kJ/mol) |
| --- | --- | --- | --- |
| O=Cc1ccc(S)nc1 | OC=C1C=CC(=S)N=C1 | 105 | 105 |
| O=Cc1ccc(S)nc1 | O=Cc1ccc(=S)[nH]c1 | 3 | 5 |
| O=Cc1ccc(S)nc1 | O=CC1C=CC(=S)N=C1 | 136 | 134 |